**Enthalpies of isomers, computed (gas phase, 298.15 K)**

C9H9NO (±0.009 eV)

isomer	ΔH relative to the lowest isomer listed (eV)
N#CC/C=C/C=C/C=C/C=O	0.000
N#CC/C=C/C=C\C=C/C=O	0.192
N#CC/C=C/C=C\C=C\C=O	0.064
N#CC/C=C/C=C/C=C\C=O	0.118

C7H7NO (±0.008 eV)

isomer	ΔH relative to the lowest isomer listed (eV)
C#C[C@H]1C[C@H](C#N)CO1	0.000
C#C[C@H]1C[C@@H](C#N)CO1	0.011

C5H5BClF3O3 (±0.01 eV)

isomer	ΔH relative to the lowest isomer listed (eV)
C=C[C@]1(Cl)O[C@@]1(B(O)O)C(F)(F)F	0.132
C=C[C@]1(Cl)O[C@]1(B(O)O)C(F)(F)F	0.000

C7H12O2 (±0.018 eV)

isomer	ΔH relative to the lowest isomer listed (eV)
C=C/C=C(\O)CCCO	1.191
OC/C(O)=C/C1CCC1	1.611
CC(C)C/C(O)=C/C=O	0.233
CC/C=C(\O)C[C@H]1CO1	1.770
CCC/C(O)=C/[C@H]1CO1	1.678
CC/C(C)=C/OC(C)=O	0.253
C=CCC/C(O)=C/OC	1.818
CCC/C(O)=C/C(C)=O	0.000
COC/C(O)=C/C1CC1	2.091
C=C/C=C(\O)CCOC	1.573
C=CC/C=C(\O)COC	1.866
COCC=C=CCOC	3.096